## Deprotonation enthalpies of C#CC1CN(CN)CCO1, computed (isolated molecules, 298.15 K, from a machine-learned potential, ±0.02 eV)

ion formed: atom; deprotonation enthalpy (eV)
- [C-]#CC1CN(CN)CCO1: C; 16.170
- C#CC1CN(C[NH-])CCO1: N; 16.653